Reaction energies (calculated, gas phase, 298.15 K, from a machine-learned potential, ±4 kJ/mol)

reaction,reaction enthalpy (kJ/mol),Gibbs energy of reaction (kJ/mol)
CC(C)c1cc2ccc(Cl)cc2o1 + O[N+](=O)[O-] ⇌ CC(C)c1cc2ccc(Cl)c([N+](=O)[O-])c2o1 + O,-85,-81
CC(C)c1cc2ccc(F)cc2o1 + ClCl ⇌ CC(C)c1cc2ccc(F)c(Cl)c2o1 + Cl,-106,-104
CC(C)c1cc2ccc(N(C)C)cc2o1 + C ⇌ CCC + Cc1cc2ccc(N(C)C)cc2o1,17,8
CC(C)c1cc2ccc(S(C)(=O)=O)cc2o1 + ClCl ⇌ CC(C)(Cl)c1cc2ccc(S(C)(=O)=O)cc2o1 + Cl,-125,-121
CC(C)c1cc2ccc([N+](=O)[O-])cc2o1 + ClCl ⇌ CC(C)c1cc2cc(Cl)c([N+](=O)[O-])cc2o1 + Cl,-90,-88
CC(C)c1ccc2cc(Br)oc2c1 + C ⇌ CC + CCc1ccc2cc(Br)oc2c1,16,10
CC(C)c1ccc2cc(C(C)(C)C)oc2c1 + C ⇌ CC + CC(C)c1ccc2cc(C(C)C)oc2c1,21,16
CC(C)c1ccc2cc(C(F)(F)F)oc2c1 + ClCl ⇌ CC(C)c1ccc2c(Cl)c(C(F)(F)F)oc2c1 + Cl,-101,-99
CC(C)c1ccc2cc(C=O)oc2c1 + OO ⇌ CC(C)c1ccc2cc(C(=O)O)oc2c1 + O,-359,-353
CC(C)c1ccc2cc(CN)oc2c1 + C ⇌ CC + CCc1ccc2cc(CN)oc2c1,16,10
CC(C)c1ccc2cc(CO)oc2c1 + O[N+](=O)[O-] ⇌ CC(C)c1ccc2cc(CO)oc2c1[N+](=O)[O-] + O,-102,-95
CC(C)c1ccc2cc(N(C)C)oc2c1 + ClCl ⇌ CC(C)c1ccc2cc(N(C)CCl)oc2c1 + Cl,-136,-132